Electron affinities of radicals (calculated, gas phase, 298.15 K, ±2 kJ/mol):

radical: anion; electron affinity (kJ/mol)
O=C(O)[C]1CCCCC1Cc1ccccc1: O=C(O)[C-]1CCCCC1Cc1ccccc1; 167.4
[O]C(=O)C1CCCCC1Cc1ccccc1: O=C([O-])C1CCCCC1Cc1ccccc1; 344.4
[O]C(=O)C1CCCCC1F: O=C([O-])C1CCCCC1F; 357.1
[O]C(=O)C1CCCCC1Cl: O=C([O-])C1CCCCC1Cl; 365.3